Computed conformers of C[Si](C)(C)N[C@H](CN)C(=O)O (gas phase, atoms numbered as in the SMILES, hydrogens last, from a machine-learned potential, ±0.4 kJ/mol)

conformer: shape | energy above the lowest (kJ/mol)
- 1: C1-Si2-N5-C6 84°; Si2-N5-C6-C7 -82°; N5-C6-C7-N8 171°; C6-C7-N8-H25 164°; N5-C6-C9-O10 -10°; hydrogen bond N5-H···O10 2.12 Å; hydrogen bond O11-H···N8 1.78 Å | 0.0
- 2: C1-Si2-N5-C6 -177°; Si2-N5-C6-C7 -149°; N5-C6-C7-N8 54°; C6-C7-N8-H25 73°; N5-C6-C9-O10 -164°; hydrogen bond N5-H···N8 2.29 Å | 2.6
- 3: C1-Si2-N5-C6 -51°; Si2-N5-C6-C7 -144°; N5-C6-C7-N8 59°; C6-C7-N8-H25 68°; N5-C6-C9-O10 22° | 4.0
- 4: C1-Si2-N5-C6 -74°; Si2-N5-C6-C7 166°; N5-C6-C7-N8 -59°; C6-C7-N8-H25 -176°; N5-C6-C9-O10 -94°; hydrogen bond O11-H···N8 1.75 Å | 6.6
- 5: C1-Si2-N5-C6 -58°; Si2-N5-C6-C7 -154°; N5-C6-C7-N8 60°; C6-C7-N8-H25 69°; N5-C6-C9-O10 -143° | 8.8